Vibrations (calculated, isolated molecules, harmonic)

C#CCCSSCN(C)C, C7H13NS2:

Frequencies (harmonic, cm-1): 33, 37, 51, 87, 122, 138, 199, 227, 252, 260, 281, 318, 351, 398, 435, 474, 527, 543, 639, 642, 654, 664, 808, 842, 914, 927, 979, 1054, 1075, 1082, 1121, 1164, 1179, 1185, 1233, 1281, 1315, 1338, 1361, 1364, 1443, 1447, 1457, 1476, 1481, 1484, 1498, 1511, 1527, 2178, 2973, 2977, 3041, 3052, 3052, 3079, 3080, 3085, 3112, 3122, 3125, 3128, 3465
Zero-point energy: 119.2 kcal/mol
Entropy at 298.15 K (vibrations below 60 cm^-1 counted as 60): 474.4 J/(mol K)
Rotational constants (GHz): 2.619, 0.420, 0.410

C#CCCSSCOC(F)(F)F, C6H7F3OS2:

Frequencies (harmonic, cm-1): 18, 26, 39, 66, 85, 120, 145, 180, 214, 231, 329, 332, 349, 439, 441, 462, 526, 606, 624, 649, 658, 673, 735, 764, 796, 886, 945, 957, 998, 1054, 1064, 1178, 1197, 1248, 1254, 1265, 1300, 1314, 1357, 1377, 1466, 1483, 1487, 2177, 3051, 3064, 3066, 3096, 3140, 3141, 3464
Zero-point energy: 79.4 kcal/mol
Entropy at 298.15 K (vibrations below 60 cm^-1 counted as 60): 494.2 J/(mol K)
Rotational constants (GHz): 0.889, 0.392, 0.310

C#CCCSSCS(C)(=O)=O, C6H10O2S3:

Frequencies (harmonic, cm-1): 20, 35, 55, 83, 117, 144, 188, 195, 213, 260, 288, 318, 322, 350, 369, 449, 510, 520, 550, 644, 654, 660, 686, 736, 776, 810, 856, 923, 970, 980, 983, 1059, 1120, 1175, 1181, 1224, 1246, 1320, 1350, 1363, 1374, 1408, 1460, 1461, 1466, 1475, 2178, 3052, 3060, 3061, 3064, 3094, 3139, 3150, 3168, 3174, 3463
Zero-point energy: 97.1 kcal/mol
Entropy at 298.15 K (vibrations below 60 cm^-1 counted as 60): 489.1 J/(mol K)
Rotational constants (GHz): 1.378, 0.419, 0.391

C#CCCSSCc1ccc(OC)cc1, C12H14OS2:

Frequencies (harmonic, cm-1): 29, 36, 53, 64, 76, 104, 133, 156, 175, 207, 243, 251, 281, 332, 338, 351, 380, 421, 457, 462, 517, 525, 551, 636, 642, 646, 680, 735, 744, 758, 759, 825, 843, 849, 892, 952, 955, 973, 993, 1030, 1056, 1081, 1121, 1158, 1173, 1184, 1196, 1214, 1227, 1246, 1267, 1294, 1310, 1334, 1348, 1354, 1452, 1467, 1470, 1480, 1486, 1507, 1518, 1556, 1628, 1662, 2171, 3021, 3049, 3051, 3063, 3090, 3096, 3118, 3139, 3159, 3172, 3183, 3207, 3223, 3462
Zero-point energy: 144.5 kcal/mol
Entropy at 298.15 K (vibrations below 60 cm^-1 counted as 60): 537.5 J/(mol K)
Rotational constants (GHz): 0.655, 0.376, 0.283

C#CCSSCB(O)O, C4H7BO2S2:

Frequencies (harmonic, cm-1): 26, 42, 70, 87, 157, 171, 243, 254, 318, 357, 430, 466, 487, 522, 586, 642, 651, 657, 704, 713, 802, 844, 875, 967, 1030, 1049, 1116, 1185, 1203, 1259, 1379, 1417, 1452, 1454, 2176, 3034, 3057, 3117, 3132, 3461, 3808, 3852
Zero-point energy: 70.4 kcal/mol
Entropy at 298.15 K (vibrations below 60 cm^-1 counted as 60): 441.0 J/(mol K)
Rotational constants (GHz): 1.562, 0.803, 0.650

C#CCSSCBr, C4H5BrS2:

Frequencies (harmonic, cm-1): 36, 58, 86, 114, 196, 228, 290, 317, 423, 539, 591, 652, 667, 727, 746, 823, 902, 966, 1137, 1172, 1212, 1251, 1426, 1475, 2177, 3077, 3098, 3139, 3183, 3463
Zero-point energy: 48.9 kcal/mol
Entropy at 298.15 K (vibrations below 60 cm^-1 counted as 60): 414.2 J/(mol K)
Rotational constants (GHz): 1.836, 0.630, 0.492